One bond to hydrogen stretched or pressed: calculated positions (Å) and forces (eV/Å, ±0.009); atoms in the order of the SMILES, hydrogens last

molecule,bond,relaxed length (Å),length (Å),"force on H, away from its neighbour (eV/Å)",energy above the relaxed shape (eV)
C/C(O)=C/CCO,C6–H15,1.091,1.201,-2.560,0.155
CS(=O)(=O)C[C@H](O)CN[N+](=O)[O-],O7–H19,0.966,1.256,-5.270,1.080
N#Cc1ccc([C@H]2C[C@@H]2S)cc1,C7–H15,1.084,1.408,-4.564,1.007

**C/C(O)=C/CCO**

atom x y z Fx Fy Fz
C1 0.826 1.135 2.164 0.019 0.006 -0.048
C2 0.064 0.572 1.013 -0.002 0.007 0.026
O3 -1.052 -0.090 1.432 -0.009 -0.012 -0.025
C4 0.402 0.725 -0.276 -0.014 0.006 0.012
C5 -0.443 0.257 -1.426 0.125 -0.022 -0.015
C6 -0.293 -1.224 -1.740 2.143 -0.519 -0.537
O7 -0.667 -2.027 -0.619 0.092 0.044 -0.122
H8 1.687 1.701 1.819 -0.004 -0.011 0.004
H9 1.159 0.339 2.828 0.002 -0.015 0.012
H10 0.178 1.793 2.742 -0.015 0.013 0.015
H11 -1.353 -0.671 0.719 0.003 0.014 0.021
H12 1.320 1.255 -0.484 0.006 -0.001 -0.011
H13 -1.499 0.451 -1.215 -0.009 -0.030 -0.001
H14 -0.194 0.829 -2.322 -0.007 -0.006 0.004
H15 0.833 -1.477 -2.072 -2.406 0.551 0.679
H16 -0.960 -1.509 -2.552 0.087 -0.037 -0.022
H17 0.097 -2.084 -0.040 -0.011 0.014 0.007

**CS(=O)(=O)C[C@H](O)CN[N+](=O)[O-]**

atom x y z Fx Fy Fz
C1 -0.203 2.623 1.730 0.043 0.059 -0.048
S2 0.939 1.726 0.732 -0.104 -0.499 0.459
O3 1.064 2.412 -0.530 0.078 0.256 -0.473
O4 2.116 1.465 1.506 -0.010 0.093 -0.068
C5 0.124 0.179 0.412 0.025 0.003 0.021
C6 0.921 -0.591 -0.645 0.085 0.364 -0.189
O7 0.775 -0.009 -1.924 1.080 4.885 0.137
C8 0.445 -2.028 -0.794 -0.009 -0.034 -0.032
N9 -0.903 -2.127 -1.325 -0.016 -0.012 0.022
N10 -1.947 -1.956 -0.442 0.026 -0.002 -0.008
O11 -1.758 -2.248 0.729 0.000 0.009 -0.012
O12 -2.998 -1.568 -0.924 -0.015 0.001 0.006
H13 0.279 3.574 1.942 -0.010 0.020 0.013
H14 -1.124 2.777 1.176 -0.008 -0.002 -0.012
H15 -0.374 2.073 2.651 0.017 -0.015 -0.025
H16 0.079 -0.364 1.355 -0.003 0.048 0.028
H17 -0.881 0.400 0.055 -0.009 0.003 -0.014
H18 1.973 -0.617 -0.341 0.012 -0.032 0.054
H19 1.050 1.213 -1.826 -1.184 -5.162 0.126
H20 1.091 -2.522 -1.517 -0.004 0.008 0.009
H21 0.489 -2.570 0.145 -0.003 -0.007 0.007
H22 -1.090 -1.561 -2.143 0.008 0.016 0.000

**N#Cc1ccc([C@H]2C[C@@H]2S)cc1**

atom x y z Fx Fy Fz
N1 2.239 -4.780 -0.847 -0.013 0.024 0.004
C2 1.755 -3.732 -0.745 0.016 -0.041 -0.014
C3 1.158 -2.435 -0.618 0.007 0.018 -0.001
C4 1.926 -1.356 -0.178 -0.010 0.010 0.023
C5 1.340 -0.106 -0.049 0.035 0.000 0.020
C6 -0.008 0.088 -0.355 0.005 0.231 -0.210
C7 -0.616 1.443 -0.240 0.439 2.220 -3.071
C8 -1.882 1.655 0.539 0.029 0.064 -0.189
C9 -0.572 2.161 1.082 0.048 0.152 -0.229
S10 -0.182 3.896 1.035 -0.037 -0.006 0.020
C11 -0.764 -0.999 -0.793 0.000 -0.017 -0.008
C12 -0.191 -2.255 -0.928 -0.029 0.010 0.019
H13 2.968 -1.504 0.064 -0.008 0.003 -0.003
H14 1.931 0.731 0.298 -0.005 0.007 -0.019
H15 -0.458 2.266 -1.372 -0.490 -2.659 3.677
H16 -2.584 2.386 0.172 -0.015 0.017 0.023
H17 -2.309 0.796 1.036 -0.015 -0.031 -0.030
H18 -0.141 1.608 1.903 0.044 -0.014 -0.009
H19 -0.989 4.279 2.032 0.018 0.002 0.009
H20 -1.809 -0.857 -1.029 -0.020 0.007 -0.013
H21 -0.779 -3.096 -1.266 0.001 0.003 0.001